# Computed geometry of CCN(C=O)CN(C)C, C6H14N2O (gas phase, Å, at the energy minimum)

23
CCN(C=O)CN(C)C
N 0.69 -0.75 -0.72
C -1.74 0.92 0.07
C -1.05 2.14 -0.52
H -0.67 2.77 0.27
H 0.22 -1.62 1.16
H 0.09 -0.18 2.69
N -0.86 0.11 0.90
H 1.59 0.81 0.34
H 1.74 -1.72 -2.24
C -0.25 -1.07 0.34
C -0.60 0.50 2.17
H -1.03 -1.70 -0.09
H -1.76 2.72 -1.11
O -1.06 1.50 2.69
H -0.23 1.83 -1.17
H 2.43 -0.74 0.51
H -2.12 0.27 -0.72
H 0.17 -2.43 -1.85
C 1.06 -1.97 -1.43
H 2.53 0.17 -1.01
H -2.58 1.23 0.70
C 1.87 -0.10 -0.19
H 1.56 -2.70 -0.78

Rotational constants (GHz): 2.529, 1.037, 0.930